**Calculated electron affinities of radicals (gas phase, 298.15 K, ±0.5 kcal/mol)**

| radical | anion | electron affinity (kcal/mol) |
| --- | --- | --- |
| CC(O)(C#N)[CH]C(=O)O | CC(O)(C#N)[CH-]C(=O)O | 65.8 |
| CC(O)(C#N)CC([O])=O | CC(O)(C#N)CC(=O)[O-] | 102.5 |